## Interaction energies (calculated, gas phase, molecules kept rigid in the shapes that they have in contact, zero with the same shapes far apart, ±0.4 kJ/mol)

### CCSSC and fluorobenzene (Fc1ccccc1), S···C

distance (Å)	interaction energy (kJ/mol)
3.23	-10.2
3.43	-15.9
3.63	-17.2
3.83	-16.4
4.03	-14.7
4.33	-11.8
4.63	-9.1
5.13	-5.8
5.63	-3.7
6.63	-1.7
7.63	-0.9
9.63	-0.3

### F/C=C/C1CC1 and dimethylamine (CNC), C···N

distance (Å)	interaction energy (kJ/mol)
2.96	-11.2
3.16	-18.6
3.36	-20.3
3.56	-19.3
3.76	-17.2
4.06	-13.5
4.36	-10.2
4.86	-6.3
5.36	-3.9
6.36	-1.6
7.36	-0.8
9.36	-0.3